Calculated positions (Å) and forces (eV/Å, ±0.009), a distorted molecule. Atoms in the order of the SMILES, hydrogens last

## OCCc1ccc([SiH3])[nH]1

Energy above the relaxed shape: 9.552 eV

{"atoms": ["O", "C", "C", "C", "C", "C", "C", "Si", "N", "H", "H", "H", "H", "H", "H", "H", "H", "H", "H", "H"],
 "positions": [[-0.789, 2.381, 0.439], [-1.782, 1.7, -1.098], [-0.64, 1.213, -1.528], [-0.202, -0.134, -0.946], [0.157, -1.307, -1.403], [0.624, -2.007, -0.35], [0.783, -1.328, 0.869], [1.556, -1.437, 2.506], [0.43, 0.062, 0.418], [-1.685, 2.703, 0.702], [-1.895, 2.583, -1.63], [-2.428, 1.209, -0.686], [-0.833, 0.699, -2.772], [0.351, 1.828, -1.751], [-0.059, -1.784, -2.269], [0.625, -3.124, -0.02], [2.568, -1.827, 2.577], [0.509, -2.271, 3.313], [1.541, -0.167, 3.004], [0.322, 0.929, 0.815]],
 "forces": [[-3.762, 0.232, -1.616], [5.496, 8.849, 0.168], [8.032, -7.306, -7.399], [2.188, 6.217, 4.267], [-0.684, -1.118, 0.016], [1.706, -5.187, 6.229], [-0.439, 4.518, -3.722], [-17.984, 3.435, -0.751], [-1.403, -6.084, -3.723], [1.305, 0.13, 0.662], [-1.665, 1.824, -0.254], [-7.233, -5.356, 4.132], [0.089, 1.663, 2.708], [-2.685, -0.61, 0.702], [-0.782, -0.82, -2.705], [0.28, 1.478, -2.142], [16.898, -6.869, 0.997], [1.082, 0.481, -0.275], [-0.081, 2.517, 0.983], [-0.358, 2.005, 1.722]]}